## Enthalpies of isomers, computed (isolated molecules, 298.15 K)

### C4H7BrO (±0.007 eV)

| isomer | enthalpy above the lowest of these (eV) |
| --- | --- |
| CO/C(C)=C/Br | 0.000 |
| CO/C(C)=C\Br | 0.131 |

### C12H27N3O2S (±0.012 eV)

| isomer | enthalpy above the lowest of these (eV) |
| --- | --- |
| CS[C@@]1(CN)OC[C@@](O)(C(C)(C)C)C[C@]1(N)CN | 0.000 |
| CS[C@@]1(CN)OC[C@@](O)(C(C)(C)C)C[C@@]1(N)CN | 0.078 |
| CS[C@@]1(CN)OC[C@](O)(C(C)(C)C)C[C@]1(N)CN | 0.187 |
| CS[C@@]1(CN)OC[C@](O)(C(C)(C)C)C[C@@]1(N)CN | 0.327 |

### C5H11NOS (±0.016 eV)

| isomer | enthalpy above the lowest of these (eV) |
| --- | --- |
| CC(=O)NC[C@@H](C)S | 0.000 |
| CCCNC(=O)CS | 0.142 |
| CO[C@@H]1SCC[C@H]1N | 1.000 |
| NCC(=S)CCCO | 1.342 |
| CSC/N=C/CCO | 1.384 |
| CSC/C=N/CCO | 1.387 |
| NCCSC[C@@H]1CO1 | 2.050 |
| CO[C@@H]1S[C@H]1N(C)C | 2.084 |

### C5H11N3 (±0.016 eV)

| isomer | enthalpy above the lowest of these (eV) |
| --- | --- |
| CCCC(N)(N)C#N | 0.000 |
| C[C@@](N)(C#N)CCN | 0.008 |
| N#CCC[C@@H](N)CN | 0.057 |
| N#CCC(CN)CN | 0.147 |
| N#C[C@@H](CN)CCN | 0.157 |
| CN(C)[C@@](C)(N)C#N | 0.544 |
| CN(C)CNCC#N | 0.927 |
| CN(C)C1=NNCC1 | 1.181 |
| CC(C)(C)CN=[N+]=[N-] | 1.338 |
| CC(C)[C@@H](C)N=[N+]=[N-] | 1.342 |
| CC(C)CCN=[N+]=[N-] | 1.471 |
| CCCCCN=[N+]=[N-] | 1.536 |